Reaction thermochemistry, calculated (gas phase, 298.15 K, ±0.6 kcal/mol)

| reaction | type | ΔH (kcal/mol) | Gibbs energy of reaction (kcal/mol) |
| --- | --- | --- | --- |
| O=C(O)c1cc(-c2cccc([N+](=O)[O-])c2)[nH]n1 + O -> O=C(O)c1cc(-c2ccccc2)[nH]n1 + O[N+](=O)[O-] | reverse of the nitration of the aromatic ring with nitric acid | 29.0 | 27.4 |
| O=C(O)c1cc(-c2cccc([N+](=O)[O-])c2)n[nH]1 + O -> O=C(O)c1cc(-c2ccccc2)n[nH]1 + O[N+](=O)[O-] | reverse of the nitration of the aromatic ring with nitric acid | 30.7 | 29.2 |
| CC(C)c1cc(C(=O)O)n[nH]1 -> O=C(O)c1cc(C2CC2)[nH]n1 + [H][H] | reverse of the opening of the three-membered ring with hydrogen | 37.3 | 29.4 |
| COC(=O)c1cc(F)n[nH]1 + O -> O=C(O)c1cc(F)n[nH]1 + CO | reverse of the esterification with methanol | 5.4 | 4.3 |
| Oc1ccn[nH]1 + O=C=O -> O=C(O)c1cc(O)[nH]n1 | reverse of the loss of carbon dioxide | 4.2 | 15.0 |
| COC(=O)c1cc(O)n[nH]1 + O -> O=C(O)c1cc(O)n[nH]1 + CO | reverse of the esterification with methanol | 5.2 | 4.2 |